A distorted molecule: calculated positions (Å) and forces (eV/Å, ±0.009); atoms in the order of the SMILES, hydrogens last

C=C[C@@H](O)O/C=C\C(=O)OC:

Energy above the relaxed shape: 0.26 eV

atom x y z Fx Fy Fz
C1 -2.43 -2.69 -1.45 -0.01 -0.01 0.02
C2 -1.97 -2.27 -0.28 0.01 0.02 0.00
C3 -0.81 -1.35 -0.08 0.00 -0.01 0.00
O4 0.03 -1.88 0.87 0.01 0.01 0.00
O5 -0.15 -1.21 -1.35 -0.01 -0.02 0.00
C6 0.60 -0.16 -1.65 0.01 0.03 0.00
C7 1.07 0.91 -0.98 0.02 0.03 0.00
C8 1.05 1.30 0.43 0.07 0.27 0.35
O9 0.73 0.64 1.40 -0.02 -0.04 0.06
O10 1.49 2.56 0.56 0.24 0.70 -0.06
C11 1.58 3.12 1.90 -2.02 -5.88 0.80
H12 -3.28 -3.35 -1.50 0.00 0.00 -0.01
H13 -1.97 -2.39 -2.38 0.01 0.01 -0.01
H14 -2.43 -2.59 0.65 0.00 0.00 0.00
H15 -1.15 -0.35 0.21 0.00 0.00 0.00
H16 0.49 -1.12 1.27 -0.01 -0.01 -0.01
H17 0.86 -0.20 -2.70 0.00 0.00 0.01
H18 1.61 1.61 -1.60 0.00 0.00 0.00
H19 1.91 4.06 1.83 1.21 3.45 -0.42
H20 2.24 2.43 2.49 -0.35 0.94 -0.42
H21 0.57 3.01 2.37 0.86 0.52 -0.32